## Conformers, calculated (gas phase, atoms numbered as in the SMILES, hydrogens last, machine-learned potential, ±0.1 kcal/mol)

### CN(C)CN(C)C(=O)CC1CC1

conformer: shape | ΔE (kcal/mol)
1: C1-N2-C4-N5 170°; N2-C4-N5-C6 -63°; C4-N5-C7-O8 6°; N5-C7-C9-C10 77°; C7-C9-C10-C11 138° | 0.00
2: C1-N2-C4-N5 69°; N2-C4-N5-C6 62°; C4-N5-C7-O8 -6°; N5-C7-C9-C10 -173°; C7-C9-C10-C11 158° | 0.24
3: C1-N2-C4-N5 168°; N2-C4-N5-C6 -72°; C4-N5-C7-O8 -4°; N5-C7-C9-C10 -178°; C7-C9-C10-C11 -88° | 0.36
4: C1-N2-C4-N5 69°; N2-C4-N5-C6 61°; C4-N5-C7-O8 -5°; N5-C7-C9-C10 178°; C7-C9-C10-C11 -89° | 0.41
5: C1-N2-C4-N5 61°; N2-C4-N5-C6 -109°; C4-N5-C7-O8 175°; N5-C7-C9-C10 -159°; C7-C9-C10-C11 159° | 0.64

### CN(C)CN(C)C(=O)CC=O

1: C1-N2-C4-N5 168°; N2-C4-N5-C6 -69°; C4-N5-C7-O8 -6°; N5-C7-C9-C10 88°; C7-C9-C10-O11 -120° | 0.00
2: C1-N2-C4-N5 -166°; N2-C4-N5-C6 70°; C4-N5-C7-O8 -173°; N5-C7-C9-C10 -87°; C7-C9-C10-O11 120° | 0.21
3: C1-N2-C4-N5 170°; N2-C4-N5-C6 -54°; C4-N5-C7-O8 -167°; N5-C7-C9-C10 -93°; C7-C9-C10-O11 126° | 0.47
4: C1-N2-C4-N5 -167°; N2-C4-N5-C6 71°; C4-N5-C7-O8 4°; N5-C7-C9-C10 168°; C7-C9-C10-O11 -133° | 0.61
5: C1-N2-C4-N5 -70°; N2-C4-N5-C6 -62°; C4-N5-C7-O8 5°; N5-C7-C9-C10 177°; C7-C9-C10-O11 -132° | 0.68

### CN(C)CN(C)C(=O)CCN

1: C1-N2-C4-N5 169°; N2-C4-N5-C6 -61°; C4-N5-C7-O8 7°; N5-C7-C9-C10 173°; C7-C9-C10-N11 -65°; hydrogen bond N11-H···O8 2.29 Å | 0.00
2: C1-N2-C4-N5 -69°; N2-C4-N5-C6 -63°; C4-N5-C7-O8 -174°; N5-C7-C9-C10 -175°; C7-C9-C10-N11 66° | 0.23
3: C1-N2-C4-N5 169°; N2-C4-N5-C6 -61°; C4-N5-C7-O8 4°; N5-C7-C9-C10 -177°; C7-C9-C10-N11 67°; hydrogen bond N11-H···O8 2.30 Å | 0.24
4: C1-N2-C4-N5 -167°; N2-C4-N5-C6 72°; C4-N5-C7-O8 3°; N5-C7-C9-C10 179°; C7-C9-C10-N11 66° | 1.05
5: C1-N2-C4-N5 69°; N2-C4-N5-C6 69°; C4-N5-C7-O8 -174°; N5-C7-C9-C10 170°; C7-C9-C10-N11 -64° | 1.30